Computed electron affinities of radicals (isolated molecules, 298.15 K, ±0.5 kcal/mol)

radical,anion,electron affinity (kcal/mol)
CC(=O)OCCCCC[NH],CC(=O)OCCCCC[NH-],23.7
[CH2]C(=O)OCCCCC(C)C,[CH2-]C(=O)OCCCCC(C)C,42.3
[CH2]C(=O)OCCCCCc1ccccc1,[CH2-]C(=O)OCCCCCc1ccccc1,44.4
[CH2]C(=O)NCCCC[N+](=O)[O-],[CH2-]C(=O)NCCCC[N+](=O)[O-],44.6
[CH2]C(=O)OCCCCC=[N+]=[N-],[CH2-]C(=O)OCCCCC=[N+]=[N-],45.3
[CH2]C(=O)OCCCCBr,[CH2-]C(=O)OCCCCBr,46.4
[CH2]C(=O)OCCCCC(F)(F)F,[CH2-]C(=O)OCCCCC(F)(F)F,47.8
[CH2]C(=O)OCCCCCN,[CH2-]C(=O)OCCCCCN,48.3
[CH2]C(=O)NCCCCNC(C)=O,[CH2-]C(=O)NCCCCNC(C)=O,50.4
CC(=O)[N]CCCC[N+](=O)[O-],CC(=O)[N-]CCCC[N+](=O)[O-],70.8
CC(=O)[N]CCCCNC(C)=O,CC(=O)[N-]CCCCNC(C)=O,77.7